**Proton affinities, computed (gas phase, 298.15 K, from a machine-learned potential, ±0.5 kcal/mol)**

CC(=O)Cn1cccn1:

| ion formed | atom | proton affinity (kcal/mol) |
| --- | --- | --- |
| CC(=O)Cn1ccc[nH+]1 | N | 222.0 |

CC(=O)N1CCC1:

| ion formed | atom | proton affinity (kcal/mol) |
| --- | --- | --- |
| CC(=[OH+])N1CCC1 | O | 220.8 |